**Computed geometry and vibrations (isolated molecules, Å, at the energy minimum)**

COC(=O)c1ccc(CN)cc1N(C)C, C11H16N2O2

31
C11H16N2O2
C 0.638 -0.728 1.666
C -0.525 1.369 1.690
H 1.968 -4.273 -1.161
N -1.134 3.750 1.650
O 1.525 -2.934 0.363
C 0.517 -0.815 0.275
C -1.111 2.531 2.453
C 0.130 0.345 2.375
C -0.942 1.280 -2.470
H -0.189 4.061 1.465
C 1.315 -1.854 -0.419
O 1.781 -1.766 -1.530
H 1.183 -1.504 2.180
H -0.563 2.634 3.396
H -0.081 -1.449 -3.155
H 2.425 -4.728 0.504
C -0.198 0.189 -0.424
H 3.370 -3.510 -0.397
H -2.010 1.451 -2.281
H -1.788 -1.030 -2.864
C -0.803 -1.139 -2.402
C -0.684 1.283 0.316
H -0.390 2.171 -2.178
H -0.874 -1.924 -1.654
H -1.227 2.074 -0.177
H -1.596 4.493 2.158
H -2.144 2.292 2.714
H -0.803 1.131 -3.539
H 0.259 0.400 3.447
C 2.379 -3.921 -0.218
N -0.427 0.119 -1.782

Frequencies (harmonic, cm-1): 40, 45, 76, 102, 126, 130, 146, 172, 178, 203, 227, 258, 265, 282, 289, 332, 353, 381, 422, 460, 488, 524, 580, 591, 661, 708, 735, 788, 817, 833, 859, 892, 904, 976, 990, 1006, 1031, 1078, 1097, 1113, 1135, 1155, 1167, 1179, 1181, 1185, 1221, 1231, 1251, 1288, 1304, 1324, 1356, 1386, 1428, 1453, 1454, 1477, 1488, 1495, 1500, 1506, 1509, 1510, 1511, 1531, 1546, 1609, 1652, 1661, 1767, 2975, 2995, 3013, 3053, 3061, 3087, 3092, 3133, 3134, 3141, 3173, 3182, 3218, 3227, 3501, 3591
Zero-point energy: 7.141 eV
Entropy at 298.15 K (vibrations below 60 cm^-1 counted as 60): 522.4 J/(mol K)
Rotational constants (GHz): 0.953, 0.402, 0.296

COC(=O)c1ccc(CO)cc1S(C)(=O)=O, C10H12O5S

28
C10H12O5S
O -2.820 0.531 -0.394
O -0.717 2.544 1.393
O 4.028 -1.684 -1.792
H -2.584 2.914 2.211
C -2.483 -1.841 0.627
H 2.993 -0.666 -3.171
C 1.841 -0.693 -1.370
H -1.883 -2.734 0.471
H -1.233 2.970 3.361
H 3.882 -2.328 -1.096
H 3.382 0.468 -0.445
S -2.119 -0.691 -0.657
H 2.285 -2.231 -2.787
C 0.104 0.578 0.431
O -1.393 0.601 2.293
C 2.325 0.241 -0.457
H 0.064 -1.674 -2.101
C 0.480 -0.980 -1.382
C 2.772 -1.353 -2.355
H -3.541 -2.070 0.519
H -1.422 4.272 2.151
C -1.550 3.215 2.351
H 1.843 1.611 1.124
C -0.381 -0.355 -0.487
C 1.464 0.877 0.427
O -2.292 -1.367 -1.910
H -2.276 -1.372 1.584
C -0.769 1.215 1.464

Frequencies (harmonic, cm-1): 26, 33, 66, 84, 111, 126, 139, 167, 167, 209, 223, 236, 264, 276, 302, 314, 335, 339, 383, 427, 461, 513, 536, 555, 583, 660, 703, 736, 783, 791, 828, 863, 890, 930, 984, 989, 990, 997, 1003, 1082, 1084, 1155, 1164, 1183, 1185, 1210, 1227, 1240, 1294, 1311, 1337, 1352, 1369, 1379, 1412, 1440, 1455, 1474, 1478, 1496, 1506, 1510, 1533, 1610, 1654, 1782, 3034, 3059, 3069, 3096, 3155, 3164, 3187, 3188, 3194, 3194, 3208, 3836
Zero-point energy: 5.847 eV
Entropy at 298.15 K (vibrations below 60 cm^-1 counted as 60): 537.9 J/(mol K)
Rotational constants (GHz): 0.666, 0.360, 0.259

COC(=O)c1ccc(F)cc1C(=O)O, C9H7FO4

21
C9H7FO4
H -2.330 2.945 1.203
C -1.550 1.230 2.211
H -0.718 -0.565 3.024
O -0.463 0.226 -2.580
H 1.558 -1.435 -3.027
C -0.836 0.048 2.144
H 1.244 -2.971 1.793
F -2.069 1.600 3.388
C -1.210 1.640 -0.108
H -1.349 2.246 -0.991
O 0.905 -2.081 1.957
C -1.757 2.035 1.106
O 1.439 -0.123 -1.432
H 3.086 -0.742 -2.412
C -0.470 0.467 -0.209
C 2.051 -0.539 -2.659
C 0.337 -1.682 0.802
O 0.318 -2.365 -0.187
C -0.300 -0.341 0.919
C 0.137 0.158 -1.538
H 1.977 0.248 -3.404

Frequencies (harmonic, cm-1): 28, 73, 79, 101, 140, 148, 190, 221, 252, 318, 328, 380, 386, 424, 438, 547, 563, 618, 630, 658, 708, 738, 783, 802, 832, 860, 911, 949, 980, 1006, 1075, 1146, 1150, 1184, 1192, 1226, 1260, 1294, 1317, 1335, 1387, 1450, 1478, 1496, 1506, 1543, 1636, 1657, 1790, 1807, 3068, 3152, 3183, 3206, 3222, 3229, 3772
Zero-point energy: 4.082 eV
Entropy at 298.15 K (vibrations below 60 cm^-1 counted as 60): 467.0 J/(mol K)
Rotational constants (GHz): 1.100, 0.523, 0.381

COC(=O)c1ccc(S(C)(=O)=O)cc1C(C)=O, C11H12O5S

29
C11H12O5S
S -2.407 -1.290 -2.472
C -1.834 0.624 -0.604
O 2.807 -1.247 -0.446
O -3.740 -0.793 -2.311
H 1.631 2.318 4.038
C -1.397 -0.539 -1.226
O -2.140 -2.697 -2.464
C -0.184 -1.128 -0.896
H 1.433 -2.998 1.458
H 0.787 3.834 3.613
C 1.374 3.005 3.237
O 2.189 0.862 1.985
H 2.285 3.359 2.762
C -1.754 -0.623 -3.971
H 3.021 -2.316 1.865
C 0.196 0.629 0.705
C 0.623 -0.548 0.080
O 0.537 2.351 2.273
C -1.027 1.208 0.362
C 1.987 -2.074 1.639
C 1.087 1.271 1.710
H -2.791 1.048 -0.869
H 1.523 -1.561 2.476
H -0.708 -0.905 -4.059
H -1.876 0.456 -3.963
H -1.337 2.116 0.856
H 0.125 -2.041 -1.387
C 1.927 -1.251 0.383
H -2.339 -1.069 -4.773

Frequencies (harmonic, cm-1): 18, 28, 50, 88, 100, 105, 108, 130, 152, 173, 197, 206, 226, 235, 284, 309, 323, 334, 363, 416, 438, 447, 496, 520, 559, 576, 629, 636, 693, 714, 771, 802, 811, 863, 876, 923, 976, 977, 992, 1002, 1003, 1037, 1090, 1124, 1137, 1166, 1186, 1191, 1226, 1272, 1292, 1316, 1337, 1353, 1383, 1394, 1422, 1459, 1462, 1468, 1480, 1482, 1497, 1508, 1518, 1614, 1640, 1767, 1776, 3044, 3059, 3070, 3129, 3154, 3166, 3172, 3176, 3187, 3196, 3210, 3227
Zero-point energy: 5.947 eV
Entropy at 298.15 K (vibrations below 60 cm^-1 counted as 60): 561.2 J/(mol K)
Rotational constants (GHz): 0.780, 0.246, 0.202

COc1cc(Br)ccc1NC(C)=O, C9H10BrNO2

23
C9H10BrNO2
H 1.425 -1.074 3.038
H 2.560 0.671 -2.739
H -2.050 1.154 -1.281
H 2.717 -1.736 2.012
H 1.158 -2.582 2.126
C 1.872 1.493 -2.922
Br -3.674 -1.122 2.859
H -3.779 0.456 0.361
C -0.091 -0.547 0.895
H 2.318 2.411 -2.540
C -0.449 0.215 -0.234
H 1.497 0.202 -0.822
O 1.235 -0.851 0.986
C -1.779 0.572 -0.417
O -0.493 1.765 -2.697
C 1.645 -1.607 2.113
H -0.786 -1.531 2.680
C -2.372 -0.571 1.605
C -1.046 -0.943 1.816
H 1.710 1.609 -3.989
C -2.747 0.178 0.508
N 0.596 0.549 -1.103
C 0.533 1.288 -2.254

Frequencies (harmonic, cm-1): 38, 46, 60, 90, 121, 142, 160, 198, 237, 276, 278, 347, 361, 396, 459, 514, 539, 563, 590, 616, 642, 692, 736, 831, 842, 854, 874, 974, 976, 1020, 1058, 1076, 1108, 1150, 1184, 1210, 1242, 1266, 1280, 1296, 1365, 1405, 1435, 1477, 1484, 1497, 1506, 1515, 1525, 1566, 1643, 1645, 1760, 3032, 3054, 3104, 3129, 3164, 3167, 3217, 3233, 3254, 3634
Zero-point energy: 4.845 eV
Entropy at 298.15 K (vibrations below 60 cm^-1 counted as 60): 489.2 J/(mol K)
Rotational constants (GHz): 1.137, 0.273, 0.221

COc1cc(CN)ccc1S, C8H11NOS

22
C8H11NOS
C 1.008 -2.068 0.645
C 1.201 0.283 0.150
H 1.454 -2.991 0.989
H -2.317 0.641 -1.881
C 1.769 -0.904 0.589
C -2.818 0.277 -0.983
H -2.390 -3.061 -0.082
N 1.248 2.711 0.469
H -3.847 0.023 -1.217
H 2.305 1.704 -0.996
O -2.222 -0.919 -0.517
H -2.797 1.052 -0.216
C -0.144 0.297 -0.227
H 2.807 -0.928 0.892
H -0.574 1.233 -0.548
C -0.907 -0.862 -0.168
C -0.329 -2.064 0.271
H 1.790 3.554 0.340
H 2.948 1.399 0.611
C 2.021 1.543 0.047
H 1.035 2.643 1.456
S -1.242 -3.565 0.375

Frequencies (harmonic, cm-1): 46, 92, 99, 140, 166, 197, 213, 246, 292, 300, 332, 380, 443, 479, 506, 552, 608, 678, 727, 733, 820, 860, 887, 916, 949, 956, 1018, 1069, 1072, 1114, 1161, 1177, 1183, 1201, 1225, 1286, 1295, 1312, 1345, 1426, 1448, 1489, 1506, 1515, 1516, 1531, 1622, 1647, 1658, 2734, 2998, 3028, 3052, 3099, 3159, 3176, 3191, 3221, 3500, 3590
Zero-point energy: 4.847 eV
Entropy at 298.15 K (vibrations below 60 cm^-1 counted as 60): 442.6 J/(mol K)
Rotational constants (GHz): 1.498, 0.653, 0.465